Geometry, computed (isolated molecules, Å, at the energy minimum)

O=C(CCCO)[C@H](O)[C@@H]1CO1, C7H12O4:

23
O=C(CCCO)[C@H](O)[C@@H]1CO1 C7H12O4
O 0.021 1.247 -1.810
C 0.636 0.606 -0.985
C 1.162 1.213 0.289
C 0.168 2.177 0.930
C -1.148 1.503 1.284
O -0.927 0.380 2.128
C 0.880 -0.878 -1.253
O 0.380 -1.219 -2.509
C 0.242 -1.692 -0.145
C -0.663 -2.797 -0.439
O -1.174 -1.525 -0.001
H 1.433 0.430 0.994
H 2.081 1.742 0.023
H -0.034 3.007 0.253
H 0.617 2.585 1.836
H -1.790 2.215 1.805
H -1.666 1.194 0.374
H -1.258 -0.397 1.668
H 1.962 -1.057 -1.212
H -0.055 -0.417 -2.836
H 0.778 -1.700 0.797
H -0.875 -3.023 -1.473
H -0.769 -3.595 0.283

Rotational constants (GHz): 1.516, 0.959, 0.689

CC(=O)OCC(=O)Cc1ccc(C#N)cc1, C12H11NO3:

27
CC(=O)OCC(=O)Cc1ccc(C#N)cc1 C12H11NO3
C 1.904 3.983 -0.776
C 1.408 2.585 -0.594
O 0.273 2.208 -0.731
O 2.418 1.756 -0.243
C 2.001 0.444 0.078
C 1.253 0.402 1.400
O 1.145 1.377 2.100
C 0.652 -0.940 1.769
C -0.466 -1.331 0.831
C -1.442 -0.399 0.474
C -2.475 -0.754 -0.380
C -2.544 -2.055 -0.883
C -3.610 -2.429 -1.766
N -4.469 -2.735 -2.480
C -1.573 -2.994 -0.532
C -0.540 -2.625 0.318
H 1.115 4.595 -1.198
H 2.780 3.990 -1.419
H 2.197 4.376 0.196
H 2.909 -0.153 0.164
H 1.371 0.025 -0.707
H 1.432 -1.703 1.741
H 0.288 -0.859 2.793
H -1.384 0.614 0.846
H -3.225 -0.030 -0.663
H -1.631 -3.998 -0.926
H 0.214 -3.352 0.587

Rotational constants (GHz): 1.014, 0.276, 0.239

C[C@H]1CCN([C@@H](C)c2ccc(OC(F)(F)F)c3ccccc23)C1, C18H20F3NO:

43
C[C@H]1CCN([C@@H](C)c2ccc(OC(F)(F)F)c3ccccc23)C1 C18H20F3NO
C -0.929 -3.744 0.616
C 0.381 -3.576 -0.141
C 0.204 -3.804 -1.661
C 0.605 -2.477 -2.305
N 0.344 -1.500 -1.253
C 0.926 -0.189 -1.513
C 0.349 0.444 -2.778
C 0.783 0.746 -0.327
C 1.916 1.370 0.137
C 1.881 2.309 1.188
C 0.680 2.615 1.754
O 0.620 3.511 2.831
C 0.679 4.820 2.518
F 1.863 5.178 2.017
F 0.476 5.507 3.628
F -0.244 5.174 1.625
C -0.527 1.998 1.346
C -1.762 2.304 1.966
C -2.914 1.686 1.557
C -2.874 0.736 0.516
C -1.690 0.421 -0.100
C -0.474 1.045 0.289
C 0.897 -2.137 -0.061
H -1.343 -4.741 0.465
H -0.789 -3.592 1.686
H -1.659 -3.015 0.262
H 1.124 -4.260 0.269
H 0.805 -4.630 -2.035
H -0.840 -4.027 -1.882
H 0.036 -2.255 -3.205
H 1.677 -2.481 -2.570
H 2.013 -0.313 -1.672
H -0.732 0.548 -2.707
H 0.780 1.435 -2.917
H 0.586 -0.153 -3.656
H 2.870 1.137 -0.318
H 2.784 2.782 1.542
H -1.780 3.026 2.768
H -3.854 1.925 2.034
H -3.786 0.245 0.205
H -1.658 -0.334 -0.869
H 0.574 -1.620 0.842
H 2.000 -2.115 -0.092

Rotational constants (GHz): 0.553, 0.136, 0.126

COCC#CCC(=O)O, C6H8O3:

17
COCC#CCC(=O)O C6H8O3
C -1.741 1.800 -0.826
O -1.502 1.104 -2.035
C -0.133 0.839 -2.233
C 0.425 -0.055 -1.210
C 0.830 -0.761 -0.322
C 1.297 -1.594 0.776
C 0.677 -1.209 2.102
O -0.117 -0.332 2.294
O 1.149 -2.007 3.081
H -1.428 1.214 0.040
H -2.810 1.982 -0.777
H -1.210 2.757 -0.820
H 0.439 1.774 -2.239
H -0.047 0.381 -3.216
H 1.071 -2.646 0.600
H 2.380 -1.528 0.888
H 0.719 -1.720 3.896

Rotational constants (GHz): 3.707, 0.715, 0.613

NN[C@H]1CCC[C@]2(C(=O)OC3CCCCC3)CCC[C@H]12, C16H28N2O2:

48
NN[C@H]1CCC[C@]2(C(=O)OC3CCCCC3)CCC[C@H]12 C16H28N2O2
N 2.991 0.895 1.464
N 2.294 1.849 2.272
C 1.050 2.276 1.625
C 1.211 2.793 0.198
C -0.082 3.464 -0.282
C -1.327 2.816 0.342
C -1.151 1.335 0.669
C -0.960 0.543 -0.608
O -0.999 0.996 -1.727
O -0.773 -0.764 -0.347
C -0.550 -1.624 -1.482
C -0.965 -3.019 -1.061
C -0.702 -4.010 -2.191
C 0.762 -3.978 -2.619
C 1.181 -2.567 -3.018
C 0.910 -1.571 -1.893
C -2.387 0.772 1.431
C -1.831 0.042 2.653
C -0.602 0.868 3.011
C 0.046 1.129 1.653
H 3.573 0.347 2.080
H 3.592 1.349 0.786
H 2.873 2.670 2.416
H 0.680 3.095 2.253
H 1.460 1.950 -0.451
H 2.045 3.498 0.142
H -0.141 3.410 -1.366
H -0.067 4.520 -0.008
H -2.190 2.950 -0.311
H -1.564 3.315 1.285
H -1.177 -1.272 -2.303
H -0.388 -3.302 -0.176
H -2.018 -3.016 -0.778
H -0.988 -5.014 -1.878
H -1.333 -3.754 -3.048
H 0.929 -4.670 -3.445
H 1.386 -4.317 -1.787
H 2.239 -2.544 -3.284
H 0.625 -2.264 -3.909
H 1.163 -0.557 -2.202
H 1.519 -1.815 -1.018
H -3.001 1.616 1.752
H -3.010 0.137 0.802
H -2.557 -0.032 3.462
H -1.526 -0.969 2.375
H 0.079 0.376 3.703
H -0.910 1.816 3.464
H 0.591 0.234 1.353

Rotational constants (GHz): 0.519, 0.221, 0.206